Computed enthalpies of homolysis (isolated molecules, 298.15 K, ±1.8 kJ/mol):

CSC(C)Br:

bond: radicals formed, enthalpy of homolysis (kJ/mol)
C-S: [CH3] + CC([S])Br, 317.6
C-S: C[S] + C[CH]Br, 300.3
C-C: CS[CH]Br + [CH3], 352.2
C-Br: C[CH]SC + [Br], 269.1
C-H: [CH2]SC(C)Br + [H], 398.5
C-H: CS[C](C)Br + [H], 386.4
C-H: [CH2]C(Br)SC + [H], 418.5

CNC(=O)CC(=O)OC:

C-N: [CH3] + COC(=O)CC([NH])=O, 407.8
C-N: C[NH] + COC(=O)C[C]=O, 418.4
C-C: CN[C]=O + [CH2]C(=O)OC, 354.9
C-C: [CH2]C(=O)NC + CO[C]=O, 381.1
C-O: CNC(=O)C[C]=O + C[O], 424.5
C-O: CNC(=O)CC([O])=O + [CH3], 376.0
C-H: [CH2]NC(=O)CC(=O)OC + [H], 391.2
N-H: C[N]C(=O)CC(=O)OC + [H], 461.8
C-H: CNC(=O)[CH]C(=O)OC + [H], 387.5
C-H: [CH2]OC(=O)CC(=O)NC + [H], 418.1